Geometry, calculated (gas phase, Å, at the energy minimum)

C1C[C@@]23N[C@@H]2CC[C@H]3N1, C7H12N2:

21
C1C[C@@]23N[C@@H]2CC[C@H]3N1 C7H12N2
H -0.425 -2.360 -0.869
C 0.567 0.695 -0.221
H -1.912 1.320 -0.608
C 0.147 1.512 1.000
H 0.996 1.749 1.639
C -0.914 0.661 1.726
H 2.530 0.113 0.038
N -1.936 0.305 -0.626
N 1.607 -0.301 0.026
H -1.995 -1.155 0.958
H -0.446 0.041 2.491
C 1.474 -1.269 -1.078
C -0.588 -0.235 -0.515
H -0.322 -1.377 -2.329
H -1.672 1.274 2.215
H -0.278 2.460 0.670
H 1.965 -2.204 -0.819
C -1.474 -0.254 0.664
H 0.803 1.339 -1.082
H 1.924 -0.892 -2.004
C -0.051 -1.423 -1.276

Rotational constants (GHz): 2.803, 1.781, 1.325

O=C(O)[C@@H]1C[C@H]2CCNC[C@H]2C1, C9H15NO2:

27
O=C(O)[C@@H]1C[C@H]2CCNC[C@H]2C1 C9H15NO2
H -0.558 1.804 1.523
C -1.252 -2.302 -0.561
H 1.280 -0.148 -1.314
H -1.337 -0.461 1.611
C 0.378 1.620 -0.435
H -0.020 1.761 -1.439
H 1.949 -2.217 0.387
C 0.883 -2.021 0.503
H -1.644 -2.794 0.343
H 2.298 0.637 -0.102
C -1.561 -0.815 -0.494
N 0.189 -2.476 -0.695
C 1.080 2.890 -0.049
H 0.891 4.744 -0.154
C -0.844 -0.157 0.685
H 0.407 -3.446 -0.870
H 1.046 -0.254 1.690
H 0.540 -2.561 1.400
H -1.236 -0.358 -1.432
H -1.742 -2.753 -1.424
O 0.407 3.978 -0.487
C -0.794 1.363 0.553
C 1.275 0.370 -0.356
H -2.637 -0.652 -0.407
H -1.728 1.801 0.203
C 0.644 -0.534 0.712
O 2.085 2.982 0.607

Rotational constants (GHz): 2.219, 0.558, 0.498

COCCC=C=CC1CCC1, C10H16O:

27
COCCC=C=CC1CCC1 C10H16O
C 0.800 0.043 -1.593
H 2.897 -2.091 1.544
H -1.306 3.277 0.499
C 3.481 -2.247 0.631
H 0.954 -2.032 0.196
H -1.875 -0.237 1.588
H -0.477 0.786 1.198
C -2.100 1.973 2.068
C -0.355 0.645 -1.465
C 0.950 -1.428 -1.872
H 1.636 -3.237 -0.915
H -2.000 1.677 -2.170
C -2.212 1.352 0.013
O 2.862 -1.639 -0.477
C -1.516 1.230 -1.306
C -1.564 0.758 1.279
H -1.460 2.401 2.836
H 4.459 -1.789 0.750
H -0.026 -1.865 -2.084
H -3.080 1.768 2.495
H -3.080 3.379 0.576
H -3.240 0.994 -0.081
H 1.713 0.614 -1.465
H 3.604 -3.323 0.475
C -2.220 2.730 0.728
H 1.584 -1.576 -2.748
C 1.572 -2.163 -0.701

Rotational constants (GHz): 1.945, 0.449, 0.391